One bond to hydrogen stretched or pressed, calculated positions (Å) and forces (eV/Å, ±0.009). Atoms in the order of the SMILES, hydrogens last

molecule	bond	relaxed length (Å)	length (Å)	force on H, away from its neighbour (eV/Å)	energy above the relaxed shape (eV)
C=C[C@H](O/C=C/Cl)[Si](C)(C)C	C11–H24	1.09	1.00	3.70	0.15

C=C[C@H](O/C=C/Cl)[Si](C)(C)C:

26
positions, forces
C -2.38 0.75 -0.93 0.01 0.01 0.01
C -1.64 -0.28 -0.51 0.00 0.01 0.01
C -0.45 -0.18 0.39 -0.01 0.00 -0.02
O -0.33 1.09 1.03 0.00 -0.01 0.00
C -1.14 1.34 2.09 -0.03 0.00 0.02
C -2.12 0.56 2.56 0.04 0.03 -0.02
Cl -3.01 1.05 3.95 -0.01 0.00 0.01
Si 1.18 -0.41 -0.57 0.01 0.02 -0.06
C 1.35 1.01 -1.76 0.00 0.01 0.02
C 2.57 -0.42 0.67 0.01 0.00 0.02
C 1.09 -2.04 -1.48 0.57 2.64 -2.23
H -2.18 1.75 -0.60 0.00 -0.01 0.00
H -3.20 0.60 -1.61 0.00 0.00 0.00
H -1.87 -1.28 -0.86 0.00 -0.01 -0.01
H -0.51 -0.96 1.16 0.00 0.01 0.00
H -0.90 2.28 2.56 0.00 -0.01 0.00
H -2.44 -0.37 2.12 0.00 -0.02 0.00
H 0.53 1.03 -2.47 0.00 0.00 0.00
H 2.29 0.94 -2.31 0.00 0.00 -0.01
H 1.35 1.96 -1.22 0.00 0.01 0.00
H 2.58 0.51 1.24 0.00 0.00 0.00
H 2.47 -1.25 1.38 0.00 0.00 0.00
H 3.54 -0.53 0.18 0.00 0.00 0.00
H 0.92 -2.80 -0.85 -0.63 -2.80 2.34
H 2.03 -2.24 -1.99 0.02 0.06 -0.05
H 0.30 -2.04 -2.23 0.04 0.06 -0.02